**Vibrations (computed, gas phase, harmonic)**

O=C(O)Oc1conc1O, C4H3NO5:

Harmonic vibrations (cm^-1): 50, 94, 163, 258, 281, 362, 419, 441, 503, 553, 579, 656, 696, 713, 793, 831, 845, 915, 955, 1020, 1156, 1214, 1225, 1286, 1307, 1431, 1524, 1606, 1687, 1834, 3325, 3802, 3819
Zero-point energy: 52.0 kcal/mol
Entropy at 298.15 K (vibrations below 60 cm^-1 counted as 60): 379.5 J/(mol K)
Rotational constants (GHz): 2.877, 0.946, 0.712

FC(F)[C@H]1CCCC[C@H]2CCS[C@@H]21, C10H16F2S:

Harmonic vibrations (cm^-1): 56, 74, 83, 143, 158, 216, 228, 254, 290, 299, 362, 383, 431, 444, 500, 515, 536, 571, 692, 712, 775, 808, 846, 852, 874, 898, 923, 958, 989, 995, 1012, 1045, 1059, 1079, 1098, 1126, 1136, 1139, 1162, 1171, 1197, 1207, 1222, 1258, 1261, 1284, 1296, 1319, 1320, 1345, 1359, 1370, 1380, 1390, 1396, 1401, 1403, 1407, 1436, 1483, 1489, 1494, 1499, 1504, 1508, 3002, 3014, 3016, 3036, 3038, 3042, 3051, 3059, 3060, 3066, 3070, 3088, 3091, 3095, 3099, 3127
Zero-point energy: 157.4 kcal/mol
Entropy at 298.15 K (vibrations below 60 cm^-1 counted as 60): 456.4 J/(mol K)
Rotational constants (GHz): 0.876, 0.630, 0.414

COC(=O)[C@]1(OC(F)(F)F)CS[C@H](N)C1, C7H10F3NO3S:

Harmonic vibrations (cm^-1): 39, 53, 67, 76, 83, 123, 154, 186, 198, 231, 259, 298, 319, 329, 339, 367, 398, 449, 464, 510, 523, 605, 635, 646, 701, 738, 760, 796, 828, 853, 886, 902, 967, 976, 1007, 1071, 1097, 1106, 1165, 1186, 1197, 1210, 1219, 1225, 1239, 1261, 1282, 1312, 1317, 1337, 1361, 1433, 1474, 1480, 1497, 1506, 1507, 1668, 1794, 3059, 3069, 3103, 3104, 3130, 3153, 3161, 3188, 3509, 3602
Zero-point energy: 115.5 kcal/mol
Entropy at 298.15 K (vibrations below 60 cm^-1 counted as 60): 515.9 J/(mol K)
Rotational constants (GHz): 0.692, 0.465, 0.351

COC(=O)[C@]1(OC(F)(F)F)CS[C@@H](N)C1, C7H10F3NO3S:

Harmonic vibrations (cm^-1): 32, 48, 73, 81, 104, 132, 154, 165, 189, 237, 269, 276, 317, 331, 341, 358, 398, 452, 489, 500, 532, 604, 629, 646, 666, 694, 782, 799, 834, 851, 897, 911, 944, 995, 1006, 1060, 1107, 1116, 1161, 1186, 1199, 1211, 1217, 1234, 1239, 1247, 1287, 1311, 1312, 1349, 1366, 1427, 1474, 1479, 1497, 1502, 1507, 1668, 1802, 3065, 3070, 3076, 3125, 3143, 3149, 3154, 3189, 3507, 3600
Zero-point energy: 115.5 kcal/mol
Entropy at 298.15 K (vibrations below 60 cm^-1 counted as 60): 513.7 J/(mol K)
Rotational constants (GHz): 0.725, 0.451, 0.346